Calculated bond lengths and angles (isolated molecules, atoms numbered as in the SMILES, hydrogens last):

**O=CON[C@H]1CCSC1**

bond	length (Å)
O1=C2	1.201
C2-O3	1.340
O3-N4	1.445
N4-C5	1.466
C5-C6	1.524
C6-C7	1.523
C7-S8	1.818
S8-C9	1.825
C9-C5	1.524

angle	value (degrees)
O1-C2-O3	125.7
C2-O3-N4	113.6
O3-N4-C5	107.2
N4-C5-C6	106.7
N4-C5-C9	110.4
C6-C5-C9	106.8
C5-C6-C7	106.8
C6-C7-S8	105.6
C7-S8-C9	94.1
S8-C9-C5	107.4

**O=COc1ccc(F)nc1C(=O)OC/C=N\O**

bond	length (Å)
O1=C2	1.194
C2-O3	1.355
O3-C4	1.383
C4:C5	1.390
C5:C6	1.380
C6:C7	1.391
C7-F8	1.331
C7:N9	1.303
N9:C10	1.340
C10-C11	1.497
C11=O12	1.206
C11-O13	1.330
O13-C14	1.434
C14-C15	1.497
C15=N16	1.273
N16-O17	1.407
C10:C4	1.390

angle	value (degrees)
O1-C2-O3	125.7
C2-O3-C4	118.1
O3-C4-C5	116.9
O3-C4-C10	123.8
C5-C4-C10	119.3
C4-C5-C6	119.0
C5-C6-C7	116.6
C6-C7-F8	118.1
C6-C7-N9	125.7
F8-C7-N9	116.2
C7-N9-C10	117.8
N9-C10-C11	117.0
N9-C10-C4	121.7
C11-C10-C4	121.3